Relaxed molecules, calculated positions (Å). Atoms in the order of the SMILES, hydrogens last

atom x y z
C1 -4.583 0.720 -1.580
C2 -3.330 0.711 -0.832
C3 -2.290 0.677 -0.222
C4 -1.038 0.680 0.536
C5 -1.193 1.609 1.736
O6 -1.006 1.262 2.873
C7 0.106 1.191 -0.307
C8 1.302 0.624 -0.490
C9 1.849 -0.683 0.055
C10 1.893 -0.671 1.586
C11 3.280 -0.843 -0.464
C12 1.025 -1.873 -0.449
H13 -5.094 1.674 -1.466
H14 -5.246 -0.065 -1.225
H15 -4.398 0.557 -2.641
H16 -0.836 -0.311 0.931
H17 -1.482 2.645 1.486
H18 -0.093 2.134 -0.804
H19 1.983 1.172 -1.134
H20 2.500 0.161 1.944
H21 0.907 -0.576 2.037
H22 2.342 -1.598 1.948
H23 3.297 -0.868 -1.554
H24 3.908 -0.016 -0.131
H25 3.717 -1.771 -0.096
H26 1.473 -2.805 -0.102
H27 -0.003 -1.845 -0.097
H28 1.004 -1.889 -1.538

Bonds of each atom but hydrogen, with their lengths:
C1: C2 1.459, H13 1.088, H14 1.087, H15 1.089
C2: C1 1.459, C3 1.206
C3: C2 1.206, C4 1.464
C4: C3 1.464, C5 1.525, C7 1.510, H16 1.086
C5: C4 1.525, O6 1.203, H17 1.104
O6: C5 1.203
C7: C4 1.510, C8 1.336, H18 1.084
C8: C7 1.336, C9 1.518, H19 1.086
C9: C8 1.518, C10 1.532, C11 1.531, C12 1.533
C10: C9 1.532, H20 1.090, H21 1.088, H22 1.092
C11: C9 1.531, H23 1.090, H24 1.091, H25 1.090
C12: C9 1.533, H26 1.091, H27 1.087, H28 1.089

Double bonds: C5=O6, C7=C8
Triple bond: C2#C3

SMILES: CC#C[C@H](C=O)/C=C\C(C)(C)C

---

atom x y z
C1 -3.414 1.597 -0.700
C2 -2.243 0.901 -0.177
C3 -1.289 0.312 0.267
C4 -0.132 -0.371 0.784
N5 -0.217 -1.840 0.956
C6 0.647 -1.296 -0.074
S7 2.415 -1.414 0.245
C8 2.853 0.128 -0.560
O9 2.549 -1.206 1.709
H10 -4.103 0.891 -1.157
H11 -3.939 2.119 0.097
H12 -3.125 2.328 -1.453
H13 0.444 0.148 1.540
H14 0.362 -2.070 1.764
H15 0.357 -1.483 -1.100
H16 2.570 0.069 -1.611
H17 2.333 0.942 -0.060
H18 3.930 0.247 -0.469

Bonds of each atom but hydrogen, with their lengths:
C1: C2 1.459, H10 1.087, H11 1.088, H12 1.089
C2: C1 1.459, C3 1.206
C3: C2 1.206, C4 1.440
C4: C3 1.440, N5 1.481, C6 1.483, H13 1.083
N5: C4 1.481, C6 1.450, H14 1.020
C6: C4 1.483, N5 1.450, S7 1.800, H15 1.082
S7: C6 1.800, C8 1.794, O9 1.485
C8: S7 1.794, H16 1.090, H17 1.088, H18 1.087
O9: S7 1.485

Double bond: S7=O9
Triple bond: C2#C3

SMILES: CC#C[C@H]1N[C@@H]1[S@@](C)=O